Bonds broken and formed, calculated (gas phase, 298.15 K, bond dissociation enthalpies in kcal/mol, machine-learned potential, ±0.5 kcal/mol):

CSc1ccc(S)nc1 + hydrogen fluoride (F) -> fluoromethane (CF) + Sc1ccc(S)nc1; broken C-S in CSc1ccc(S)nc1 65.5, F-H in hydrogen fluoride (F) 136.3; formed C-F in fluoromethane (CF) 110.3, S-H in Sc1ccc(S)nc1 78.8; ΔH 201.8 - 189.1 = 12.7 kcal/mol